Calculated positions (Å), displacements from the relaxed shape (Å), forces (meV/Å, ±9) and work on the way back, half of force times distance (meV), distorted molecules. Atoms in the order of the SMILES, hydrogens last

**C=C(C)N(C(=O)O)C1CCC1**

{"atoms": ["C", "C", "C", "N", "C", "O", "O", "C", "C", "C", "C", "H", "H", "H", "H", "H", "H", "H", "H", "H", "H", "H", "H", "H"],
 "positions": [[2.06, -0.74, -1.022], [1.611, 0.275, -0.244], [2.391, 0.991, 0.79], [0.221, 0.689, -0.339], [-0.078, 1.935, -0.668], [0.743, 2.833, -0.808], [-1.427, 2.141, -0.948], [-0.82, -0.379, -0.381], [-0.538, -1.673, 0.352], [-2.023, -1.713, 0.732], [-2.141, -0.198, 0.457], [3.025, -1.051, -0.907], [1.431, -1.213, -1.749], [2.427, 2.023, 0.601], [3.442, 0.576, 0.855], [1.935, 0.82, 1.822], [-1.449, 3.086, -1.167], [-1.131, -0.582, -1.421], [0.062, -1.452, 1.246], [-0.146, -2.5, -0.181], [-2.643, -2.276, 0.004], [-2.312, -2.07, 1.727], [-1.842, 0.366, 1.344], [-3.007, 0.256, -0.014]],
 "displacements": [[0.005, -0.025, -0.003], [0.022, 0.004, 0.007], [-0.011, 0.03, -0.008], [0.007, 0.034, 0.006], [-0.015, -0.006, 0.025], [0.004, -0.009, -0.006], [-0.04, 0.016, -0.026], [0.001, -0.004, 0.019], [0.006, 0.008, -0.014], [0.02, 0.002, -0.001], [-0.051, 0.001, -0.001], [-0.046, 0.006, -0.006], [-0.006, -0.019, 0.014], [-0.013, -0.008, -0.009], [0.029, 0.014, 0.045], [-0.014, 0.011, 0.043], [0.014, 0.028, -0.018], [-0.034, 0.007, 0.015], [-0.003, 0.025, 0.0], [-0.031, 0.016, -0.001], [-0.021, -0.004, 0.004], [-0.005, -0.011, -0.003], [0.011, -0.008, -0.01], [-0.041, 0.035, 0.009]],
 "forces": [[-2428.0, 1959.0, 791.0], [-599.0, -549.0, -920.0], [1095.0, -2047.0, 1869.0], [-329.0, -2483.0, 357.0], [-71.0, 1912.0, -1150.0], [-759.0, -288.0, 222.0], [1161.0, 86.0, 400.0], [-617.0, 1024.0, -909.0], [-308.0, 667.0, 1268.0], [-1421.0, -522.0, -135.0], [1575.0, 43.0, 222.0], [2300.0, -838.0, 224.0], [-164.0, -101.0, -191.0], [25.0, 1307.0, -203.0], [-1129.0, 493.0, -206.0], [401.0, 272.0, -1295.0], [-24.0, -352.0, 56.0], [341.0, 107.0, 205.0], [-59.0, -230.0, -274.0], [502.0, -625.0, -455.0], [515.0, 229.0, 303.0], [235.0, 126.0, -212.0], [-318.0, 26.0, 53.0], [73.0, -216.0, -18.0]],
 "work": [[32.0], [11.0], [44.0], [42.0], [20.0], [1.0], [28.0], [11.0], [7.0], [15.0], [40.0], [56.0], [0.0], [4.0], [18.0], [29.0], [6.0], [4.0], [3.0], [13.0], [5.0], [1.0], [2.0], [5.0]]}

Sum of the work: 396 meV. Energy above the relaxed shape: 394 meV

**O=C(O)CNc1ccc(Cl)cc1**

{"atoms": ["O", "C", "O", "C", "N", "C", "C", "C", "C", "Cl", "C", "C", "H", "H", "H", "H", "H", "H", "H", "H"],
 "positions": [[-0.162, 0.707, -3.611], [0.879, 0.747, -3.01], [2.067, 0.965, -3.595], [1.028, 0.536, -1.528], [-0.267, 0.549, -0.914], [-0.439, 0.037, 0.362], [0.634, -0.144, 1.238], [0.422, -0.611, 2.531], [-0.862, -0.904, 2.957], [-1.129, -1.479, 4.57], [-1.944, -0.733, 2.099], [-1.731, -0.267, 0.814], [1.896, 1.059, -4.541], [1.676, 1.322, -1.133], [1.562, -0.414, -1.392], [-1.014, 0.372, -1.567], [1.642, 0.09, 0.928], [1.254, -0.744, 3.205], [-2.823, -0.935, 2.399], [-2.573, -0.126, 0.148]],
 "displacements": [[0.0, 0.0, 0.0], [0.0, 0.0, 0.0], [0.0, 0.0, 0.0], [0.0, 0.0, 0.0], [0.0, 0.0, 0.0], [0.0, 0.0, 0.0], [0.0, 0.0, 0.0], [0.0, 0.0, 0.0], [0.0, 0.0, 0.0], [0.0, 0.0, 0.0], [0.0, 0.0, 0.0], [0.0, 0.0, 0.0], [0.0, 0.0, 0.0], [0.0, 0.0, 0.0], [0.0, 0.0, 0.0], [0.0, 0.0, 0.0], [0.0, 0.0, 0.0], [0.0, 0.0, 0.0], [0.119, 0.027, -0.041], [0.0, 0.0, 0.0]],
 "forces": [[42.0, -2.0, 28.0], [-32.0, 8.0, -49.0], [-16.0, -7.0, 15.0], [30.0, 10.0, 15.0], [-21.0, -4.0, -3.0], [-40.0, 9.0, -14.0], [27.0, 15.0, -24.0], [-26.0, -18.0, 56.0], [96.0, 58.0, -111.0], [-13.0, -10.0, 2.0], [6060.0, 1376.0, -2014.0], [124.0, 24.0, -11.0], [-1.0, 0.0, -6.0], [-4.0, -9.0, -8.0], [0.0, 1.0, 1.0], [12.0, 0.0, 6.0], [-13.0, -8.0, 0.0], [21.0, -3.0, 5.0], [-6237.0, -1433.0, 2109.0], [-10.0, -5.0, 3.0]],
 "work": [[0.0], [0.0], [0.0], [0.0], [0.0], [0.0], [0.0], [0.0], [0.0], [0.0], [0.0], [0.0], [0.0], [0.0], [0.0], [0.0], [0.0], [0.0], [434.0], [0.0]]}

Sum of the work: 434 meV. Energy above the relaxed shape: 385 meV

**CS[C@@H]1C=C[C@@H](Cc2ccccc2)C=C1**

{"atoms": ["C", "S", "C", "C", "C", "C", "C", "C", "C", "C", "C", "C", "C", "C", "C", "H", "H", "H", "H", "H", "H", "H", "H", "H", "H", "H", "H", "H", "H", "H", "H"],
 "positions": [[0.028, -3.929, 0.509], [-1.547, -4.21, -0.183], [-1.91, -2.596, -0.807], [-0.956, -2.275, -1.796], [-0.041, -1.332, -1.912], [0.09, -0.445, -0.743], [0.225, 0.993, -1.152], [0.565, 2.076, -0.025], [-0.445, 2.872, 0.495], [-0.195, 3.703, 1.649], [1.138, 3.931, 2.025], [2.2, 3.096, 1.376], [1.856, 2.236, 0.426], [-0.798, -0.552, 0.366], [-1.745, -1.459, 0.198], [0.173, -3.201, 1.124], [0.4, -5.036, 0.942], [0.851, -3.76, -0.313], [-2.908, -2.587, -1.161], [-1.014, -2.894, -2.835], [0.857, -1.145, -2.723], [1.234, -0.686, -0.105], [-0.66, 1.309, -1.68], [0.957, 1.114, -1.939], [-1.505, 2.628, 0.181], [-0.884, 4.225, 2.007], [1.287, 4.43, 2.713], [3.146, 3.223, 1.666], [2.571, 1.576, -0.121], [-0.764, 0.051, 1.251], [-2.537, -1.679, 0.998]],
 "displacements": [[-0.046, 0.139, 0.054], [0.056, 0.012, -0.004], [-0.058, -0.072, 0.026], [-0.071, -0.028, 0.14], [-0.106, -0.019, -0.059], [-0.14, -0.062, -0.053], [-0.026, -0.086, 0.037], [0.001, 0.007, 0.077], [-0.001, 0.051, -0.005], [-0.041, -0.006, 0.119], [-0.018, 0.071, 0.053], [0.029, -0.022, 0.0], [-0.019, 0.005, 0.077], [0.029, 0.038, 0.014], [0.032, 0.066, -0.075], [0.044, 0.089, -0.091], [0.078, -0.009, 0.038], [0.077, 0.093, 0.035], [-0.038, -0.004, 0.064], [-0.061, -0.014, -0.024], [0.103, 0.038, -0.043], [0.023, -0.118, 0.125], [0.06, 0.005, -0.046], [-0.042, -0.043, 0.043], [-0.04, -0.08, 0.023], [0.064, -0.059, 0.022], [-0.098, -0.124, -0.056], [-0.047, -0.014, -0.042], [-0.099, -0.084, -0.008], [0.049, -0.033, 0.051], [-0.022, -0.06, -0.061]],
 "forces": [[3492.0, -7097.0, -4430.0], [-992.0, -843.0, 665.0], [1016.0, 2622.0, 1577.0], [1131.0, -2346.0, -8144.0], [2467.0, 1127.0, 425.0], [6026.0, 1483.0, 1971.0], [905.0, 2490.0, 416.0], [-2107.0, -998.0, -1519.0], [-1254.0, -759.0, 1324.0], [6889.0, -4168.0, -5015.0], [-2179.0, -11049.0, -12732.0], [-4751.0, 3038.0, 2000.0], [871.0, -2546.0, -2539.0], [-1957.0, -1609.0, -479.0], [-3776.0, -2480.0, 3433.0], [176.0, 4151.0, 4227.0], [-1158.0, 3060.0, -743.0], [-1596.0, -261.0, 1114.0], [-978.0, -269.0, -447.0], [-36.0, 860.0, 2532.0], [-2929.0, -903.0, 1757.0], [-2431.0, 458.0, -2015.0], [-831.0, 125.0, 187.0], [677.0, -192.0, -82.0], [1301.0, 672.0, 325.0], [-5899.0, 4186.0, 3249.0], [3085.0, 8758.0, 11650.0], [3540.0, 433.0, 1100.0], [-112.0, 731.0, 854.0], [164.0, 405.0, -5.0], [1244.0, 920.0, -657.0]],
 "work": [[693.0], [34.0], [103.0], [577.0], [154.0], [520.0], [111.0], [63.0], [22.0], [427.0], [710.0], [102.0], [112.0], [62.0], [271.0], [4.0], [73.0], [54.0], [-5.0], [35.0], [206.0], [181.0], [29.0], [12.0], [49.0], [277.0], [1020.0], [109.0], [29.0], [3.0], [21.0]]}

Sum of the work: 6060 meV. Energy above the relaxed shape: 5882 meV